Reaction thermochemistry (computed, isolated molecules, 298.15 K, ±0.6 kcal/mol)

| reaction | type | reaction enthalpy (kcal/mol) |
| --- | --- | --- |
| CC(=O)C1(C)OCCO1 + NO (hydroxylamine) -> CC(=NO)C1(C)OCCO1 + O (water) | oxime formation | -11.6 |
| CC(=O)C1(C)OCCO1 + CO (methanol) -> COC(C)(O)C1(C)OCCO1 | addition of methanol to the carbonyl group | -11.7 |
| CC(=O)C1(C)OCCO1 + C#N (hydrogen cyanide) -> CC(O)(C#N)C1(C)OCCO1 | addition of hydrogen cyanide to the carbonyl group | -15.4 |
| CC(=O)C1(C)OCCO1 + [H][H] (hydrogen) -> CC(O)C1(C)OCCO1 | hydrogenation of the C=O bond | -18.4 |
| CC(=O)C1(C)OCCO1 + ClCl (chlorine) -> CC(=O)C1(CCl)OCCO1 + Cl (hydrogen chloride) | chlorination of a saturated carbon | -26.6 |
| CC(=O)C1(C)OCCO1 + CN (methylamine) -> CN=C(C)C1(C)OCCO1 + O (water) | imine formation with methylamine | -1.6 |
| CC(=O)C1(C)OCCO1 + C (methane) -> CC1(C)OCCO1 + CC=O (acetaldehyde) | exchange of groups with methane | 5.2 |
| CC(=O)C1(C)OCCO1 + O (water) -> CC(O)(O)C1(C)OCCO1 | hydration of the carbonyl group | -8.7 |
| CC(C)C1(C)OCCO1 + C (methane) -> CC1(C)OCCO1 + CCC (propane) | exchange of groups with methane | 3.6 |
| CC(C)C1(C)OCCO1 + C (methane) -> CC (ethane) + CCC1(C)OCCO1 | exchange of groups with methane | 3.5 |
| CC(C)C1(C)OCCO1 + ClCl (chlorine) -> CC(C)C1(CCl)OCCO1 + Cl (hydrogen chloride) | chlorination of a saturated carbon | -27.3 |
| CC(C)C1(C)OCCO1 + ClCl (chlorine) -> CC(C)C1(C)OCC(Cl)O1 + Cl (hydrogen chloride) | chlorination of a saturated carbon | -33.7 |
| CC1(B(O)O)OCCO1 + ClCl (chlorine) -> OB(O)C1(CCl)OCCO1 + Cl (hydrogen chloride) | chlorination of a saturated carbon | -27.7 |
| CC1(B(O)O)OCCO1 + ClCl (chlorine) -> CC1(B(O)O)OCC(Cl)O1 + Cl (hydrogen chloride) | chlorination of a saturated carbon | -34.3 |
| CC1(Br)OCCO1 + ClCl (chlorine) -> CC1(Br)OCC(Cl)O1 + Cl (hydrogen chloride) | chlorination of a saturated carbon | -30.3 |
| CC1(Br)OCCO1 + N (ammonia) -> CC1(N)OCCO1 + Br (hydrogen bromide) | exchange of bromine for amino | 1.6 |
| CC1(Br)OCCO1 -> C=C1OCCO1 + Br (hydrogen bromide) | loss of hydrogen bromide | 20.9 |
| CC1(Br)OCCO1 + ClCl (chlorine) -> ClCC1(Br)OCCO1 + Cl (hydrogen chloride) | chlorination of a saturated carbon | -24.9 |
| CC1(Br)OCCO1 + Cl (hydrogen chloride) -> CC1(Cl)OCCO1 + Br (hydrogen bromide) | exchange of bromine for chlorine | 1.5 |
| CC1(C#N)OCCO1 + ClCl (chlorine) -> CC1(C#N)OCC(Cl)O1 + Cl (hydrogen chloride) | chlorination of a saturated carbon | -30.5 |
| CC1(C#N)OCCO1 + O (water) -> CC1(C(N)=O)OCCO1 | addition of water to the C≡N bond | -20.6 |
| CC1(C#N)OCCO1 + ClCl (chlorine) -> N#CC1(CCl)OCCO1 + Cl (hydrogen chloride) | chlorination of a saturated carbon | -24.0 |
| CC1(C#N)OCCO1 + C (methane) -> C#N (hydrogen cyanide) + CC1(C)OCCO1 | exchange of groups with methane | 2.7 |
| CC1(C(=O)O)OCCO1 -> CC1OCCO1 + O=C=O (carbon dioxide) | loss of carbon dioxide | -7.8 |
| CC1(C(=O)O)OCCO1 + C (methane) -> CC1(C)OCCO1 + O=CO (formic acid) | exchange of groups with methane | 3.3 |
| CC1(C(=O)O)OCCO1 + CO (methanol) -> COC(=O)C1(C)OCCO1 + O (water) | esterification with methanol | -5.3 |
| CC1(C(=O)O)OCCO1 + ClCl (chlorine) -> CC1(C(=O)O)OCC(Cl)O1 + Cl (hydrogen chloride) | chlorination of a saturated carbon | -32.4 |
| CC1(C(=O)O)OCCO1 + CN (methylamine) -> CNC(=O)C1(C)OCCO1 + O (water) | condensation of the acid with methylamine | -9.4 |
| CC1(C(=O)O)OCCO1 + ClCl (chlorine) -> O=C(O)C1(CCl)OCCO1 + Cl (hydrogen chloride) | chlorination of a saturated carbon | -25.8 |
| CC1(C(F)F)OCCO1 + ClCl (chlorine) -> FC(F)C1(CCl)OCCO1 + Cl (hydrogen chloride) | chlorination of a saturated carbon | -25.6 |
| CC1(C(F)F)OCCO1 + ClCl (chlorine) -> CC1(C(F)(F)Cl)OCCO1 + Cl (hydrogen chloride) | chlorination of a saturated carbon | -29.4 |
| CC1(C(F)F)OCCO1 + C (methane) -> CC1(C)OCCO1 + FCF | exchange of groups with methane | 5.1 |
| CC1(C2CO2)OCCO1 + ClCl (chlorine) -> CC1(C2CO2)OCC(Cl)O1 + Cl (hydrogen chloride) | chlorination of a saturated carbon | -33.6 |
| CC1(C2CO2)OCCO1 + ClCl (chlorine) -> CC1(C2(Cl)CO2)OCCO1 + Cl (hydrogen chloride) | chlorination of a saturated carbon | -30.4 |
| CC1(C2CO2)OCCO1 + O (water) -> CC1(C(O)CO)OCCO1 | opening of the epoxide with water | -23.6 |
| CC1(CF)OCCO1 + ClCl (chlorine) -> CC1(C(F)Cl)OCCO1 + Cl (hydrogen chloride) | chlorination of a saturated carbon | -29.7 |
| CC1(CF)OCCO1 + ClCl (chlorine) -> FCC1(CCl)OCCO1 + Cl (hydrogen chloride) | chlorination of a saturated carbon | -26.1 |
| CC1(CF)OCCO1 + C (methane) -> CC1(C)OCCO1 + CF (fluoromethane) | exchange of groups with methane | 3.9 |
| CC1(Cl)OCCO1 + ClCl (chlorine) -> CC1(Cl)OCC(Cl)O1 + Cl (hydrogen chloride) | chlorination of a saturated carbon | -30.7 |
| CC1(Cl)OCCO1 + O (water) -> CC1(O)OCCO1 + Cl (hydrogen chloride) | exchange of chlorine for hydroxyl | -0.7 |
| CC1(Cl)OCCO1 -> C=C1OCCO1 + Cl (hydrogen chloride) | loss of hydrogen chloride | 19.5 |
| CC1(Cl)OCCO1 + ClCl (chlorine) -> ClCC1(Cl)OCCO1 + Cl (hydrogen chloride) | chlorination of a saturated carbon | -24.8 |
| CC1(F)OCCO1 + ClCl (chlorine) -> FC1(CCl)OCCO1 + Cl (hydrogen chloride) | chlorination of a saturated carbon | -24.8 |
| CC1(F)OCCO1 + ClCl (chlorine) -> CC1(F)OCC(Cl)O1 + Cl (hydrogen chloride) | chlorination of a saturated carbon | -31.7 |
| CC1(O)OCCO1 -> C=C1OCCO1 + O (water) | loss of water | 20.2 |
| CC1(O)OCCO1 + ClCl (chlorine) -> CC1(O)OCC(Cl)O1 + Cl (hydrogen chloride) | chlorination of a saturated carbon | -34.2 |
| CC1(O)OCCO1 + ClCl (chlorine) -> OC1(CCl)OCCO1 + Cl (hydrogen chloride) | chlorination of a saturated carbon | -26.7 |